Conformers (calculated, gas phase, atoms numbered as in the SMILES, hydrogens last, ±0.4 kJ/mol)

O/C=C\[C@@H]1C[C@H]1B(O)O

conformer: shape | energy above the lowest (kJ/mol)
- 1: H10-O1-C2-C3 1°; C2-C3-C4-C5 -54°; C5-C6-B7-O8 34°; C6-B7-O8-H17 180°; C6-B7-O9-H18 1° | 0.00
- 2: H10-O1-C2-C3 -1°; C2-C3-C4-C5 127°; C5-C6-B7-O8 35°; C6-B7-O8-H17 -180°; C6-B7-O9-H18 2° | 0.04
- 3: H10-O1-C2-C3 -2°; C2-C3-C4-C5 123°; C5-C6-B7-O8 -4°; C6-B7-O8-H17 -8°; C6-B7-O9-H18 -177° | 2.76
- 4: H10-O1-C2-C3 -3°; C2-C3-C4-C5 122°; C5-C6-B7-O8 -155°; C6-B7-O8-H17 -180°; C6-B7-O9-H18 178° | 10.46

O/C=C/[C@@H]1C[C@@H]1CCl

- 1: H9-O1-C2-C3 0°; C2-C3-C4-C5 -31°; C5-C6-C7-Cl8 -152° | 0.00
- 2: H9-O1-C2-C3 1°; C2-C3-C4-C5 -28°; C5-C6-C7-Cl8 80° | 4.08
- 3: H9-O1-C2-C3 -2°; C2-C3-C4-C5 127°; C5-C6-C7-Cl8 -164° | 6.50
- 4: H9-O1-C2-C3 179°; C2-C3-C4-C5 -31°; C5-C6-C7-Cl8 -154° | 6.61
- 5: H9-O1-C2-C3 -2°; C2-C3-C4-C5 125°; C5-C6-C7-Cl8 80° | 9.56

O/C=C\[C@@H]1C[C@H]1CCl

- 1: H9-O1-C2-C3 1°; C2-C3-C4-C5 128°; C5-C6-C7-Cl8 149° | 0.00
- 2: H9-O1-C2-C3 0°; C2-C3-C4-C5 -54°; C5-C6-C7-Cl8 151° | 8.64
- 3: H9-O1-C2-C3 1°; C2-C3-C4-C5 -54°; C5-C6-C7-Cl8 -80° | 9.27
- 4: H9-O1-C2-C3 -1°; C2-C3-C4-C5 125°; C5-C6-C7-Cl8 -79° | 11.49
- 5: H9-O1-C2-C3 2°; C2-C3-C4-C5 127°; C5-C6-C7-Cl8 39° | 14.43